Reaction thermochemistry (calculated, gas phase, 298.15 K, ±1.5 to 4 kJ/mol)

| reaction | heat of reaction (kJ/mol) |
| --- | --- |
| C=C=CBr + C=CC=C -> C=C1CC=CCC1Br | -234.3 |
| C=C=CBr + [H][H] -> C=CCBr | -178.0 |
| Cc1ccc2cc([N+](=O)[O-])oc2c1 + O[N+](=O)[O-] -> Cc1ccc2c([N+](=O)[O-])c([N+](=O)[O-])oc2c1 + O | -71.4 |
| Cc1ccc2cc([N+](=O)[O-])oc2c1 + ClCl -> Cc1ccc2c(Cl)c([N+](=O)[O-])oc2c1 + Cl | -98.3 |
| NC(O)C(O)COC(F)(F)F -> NC(=O)C(O)COC(F)(F)F + [H][H] | 9.3 |
| NC(O)C(O)COC(F)(F)F + C -> CC(O)COC(F)(F)F + NCO | 33.2 |
| C=CC=C(CCl)C(=O)CC(=O)O + O -> C=CCC(O)(CCl)C(=O)CC(=O)O | -29.1 |
| C=CC=C(CCl)C(=O)CC(=O)O + CO -> C=CC=C(CCl)C(O)(CC(=O)O)OC | -38.5 |
| CC12CCCC1OCN2 + ClCl -> CC12CCC(Cl)C1OCN2 + Cl | -130.3 |
| CC12CCCC1OCN2 + ClCl -> CC12NCOC1CCC2Cl + Cl | -126.7 |
| COCC(=O)N(C)CO + ClCl -> COCC(=O)N(C)C(O)Cl + Cl | -132.7 |
| COCC(=O)N(C)CO -> COCC(=O)N(C)C=O + [H][H] | 38.7 |
| N#CC1CCSC1 + OO -> N#CC1CCS(=O)C1 + O | -212.4 |
| N#CC1CCSC1 + C -> C#N + CC1CCSC1 | 32.8 |
| C=Cc1cc2ccc(F)cc2o1 + Cl -> Fc1ccc2cc(CCCl)oc2c1 | -47.7 |
| C=Cc1cc2ccc(F)cc2o1 + Br -> Fc1ccc2cc(CCBr)oc2c1 | -57.1 |